Distorted molecules, computed positions (Å), relaxed positions (Å), forces (eV/Å, ±0.009) and work on the way back, half of force times distance (eV). Atoms in the order of the SMILES, hydrogens last

O=C(O)[C@@H](Cc1ccc(F)cc1)C1CC1:

| atom | x (Å) | y (Å) | z (Å) | x0 (Å) | y0 (Å) | z0 (Å) | Fx (eV/Å) | Fy (eV/Å) | Fz (eV/Å) | work (eV) |
| --- | --- | --- | --- | --- | --- | --- | --- | --- | --- | --- |
| O1 | -1.297 | 1.671 | 1.569 | -1.297 | 1.671 | 1.569 | 0.005 | 0.003 | -0.007 | 0.000 |
| C2 | -0.666 | 1.588 | 0.549 | -0.666 | 1.588 | 0.549 | 0.016 | -0.033 | 0.018 | 0.000 |
| O3 | -1.026 | 2.240 | -0.580 | -1.026 | 2.240 | -0.580 | -0.021 | 0.030 | -0.012 | 0.000 |
| C4 | 0.614 | 0.809 | 0.369 | 0.614 | 0.809 | 0.369 | -0.026 | 0.006 | -0.004 | 0.000 |
| C5 | 0.562 | -0.118 | -0.852 | 0.562 | -0.118 | -0.852 | 0.011 | 0.017 | -0.004 | 0.000 |
| C6 | -0.551 | -1.127 | -0.767 | -0.551 | -1.127 | -0.767 | 0.029 | -0.014 | 0.026 | 0.000 |
| C7 | -1.740 | -0.949 | -1.473 | -1.740 | -0.949 | -1.473 | 0.025 | 0.027 | -0.013 | 0.000 |
| C8 | -2.784 | -1.862 | -1.366 | -2.784 | -1.862 | -1.366 | -0.075 | -0.039 | -0.001 | 0.000 |
| C9 | -2.620 | -2.955 | -0.537 | -2.620 | -2.955 | -0.537 | 0.042 | 0.132 | -0.082 | 0.000 |
| F10 | -3.622 | -3.844 | -0.428 | -3.622 | -3.844 | -0.428 | 0.012 | -0.009 | 0.016 | 0.000 |
| C11 | -1.457 | -3.168 | 0.181 | -1.457 | -3.168 | 0.181 | -0.607 | 5.189 | -3.815 | 0.000 |
| C12 | -0.427 | -2.246 | 0.058 | -0.427 | -2.246 | 0.058 | -0.031 | 0.104 | -0.090 | 0.000 |
| C13 | 1.776 | 1.772 | 0.284 | 1.776 | 1.772 | 0.284 | 0.003 | -0.014 | 0.037 | 0.000 |
| C14 | 2.299 | 2.391 | 1.548 | 2.299 | 2.391 | 1.548 | 0.006 | 0.004 | -0.030 | 0.000 |
| C15 | 3.104 | 1.339 | 0.832 | 3.104 | 1.339 | 0.832 | 0.003 | 0.002 | -0.002 | 0.000 |
| H16 | -1.825 | 2.735 | -0.358 | -1.825 | 2.735 | -0.358 | 0.010 | -0.010 | -0.001 | 0.000 |
| H17 | 0.717 | 0.210 | 1.276 | 0.717 | 0.210 | 1.276 | 0.005 | 0.005 | 0.004 | 0.000 |
| H18 | 1.525 | -0.627 | -0.917 | 1.525 | -0.627 | -0.917 | -0.007 | 0.002 | 0.003 | 0.000 |
| H19 | 0.451 | 0.487 | -1.751 | 0.451 | 0.487 | -1.751 | 0.003 | -0.006 | -0.003 | 0.000 |
| H20 | -1.851 | -0.086 | -2.115 | -1.851 | -0.086 | -2.115 | 0.003 | -0.011 | 0.010 | 0.000 |
| H21 | -3.708 | -1.737 | -1.911 | -3.708 | -1.737 | -1.911 | 0.019 | 0.006 | 0.005 | 0.000 |
| H22 | -1.380 | -3.935 | 0.738 | -1.370 | -4.038 | 0.814 | 0.576 | -5.393 | 3.938 | 0.430 |
| H23 | 0.490 | -2.402 | 0.611 | 0.490 | -2.402 | 0.611 | 0.005 | -0.007 | 0.008 | 0.000 |
| H24 | 1.789 | 2.388 | -0.604 | 1.789 | 2.388 | -0.604 | -0.001 | 0.014 | -0.020 | 0.000 |
| H25 | 1.812 | 2.110 | 2.470 | 1.812 | 2.110 | 2.470 | 0.000 | 0.003 | 0.006 | 0.000 |
| H26 | 2.649 | 3.410 | 1.506 | 2.649 | 3.410 | 1.506 | -0.005 | -0.003 | 0.006 | 0.000 |
| H27 | 3.996 | 1.650 | 0.310 | 3.996 | 1.650 | 0.310 | 0.001 | 0.002 | -0.002 | 0.000 |
| H28 | 3.159 | 0.359 | 1.282 | 3.159 | 0.359 | 1.282 | -0.002 | -0.010 | 0.006 | 0.000 |

Sum of the work: 0.430 eV. Energy above the relaxed shape: 0.381 eV

O=C[C@@H]1CC[C@H]([SiH3])C1=O:

| atom | x (Å) | y (Å) | z (Å) | x0 (Å) | y0 (Å) | z0 (Å) | Fx (eV/Å) | Fy (eV/Å) | Fz (eV/Å) | work (eV) |
| --- | --- | --- | --- | --- | --- | --- | --- | --- | --- | --- |
| O1 | 1.609 | 1.704 | -1.679 | 1.596 | 1.707 | -1.676 | 0.258 | 0.245 | -0.363 | -0.002 |
| C2 | 0.500 | 1.307 | -1.912 | 0.489 | 1.276 | -1.882 | -0.519 | -0.891 | 0.679 | 0.027 |
| C3 | -0.575 | 1.205 | -0.819 | -0.598 | 1.198 | -0.827 | 0.030 | 0.146 | -0.548 | 0.001 |
| C4 | -0.155 | 1.696 | 0.557 | -0.145 | 1.650 | 0.551 | 0.652 | -1.768 | -0.047 | 0.044 |
| C5 | 0.432 | 0.347 | 1.187 | 0.450 | 0.381 | 1.183 | 0.298 | 1.723 | -0.268 | 0.033 |
| C6 | -0.479 | -0.742 | 0.676 | -0.446 | -0.764 | 0.684 | 1.372 | -1.047 | -0.132 | 0.034 |
| Si7 | 0.361 | -2.441 | 0.562 | 0.379 | -2.450 | 0.562 | 0.261 | -0.032 | 0.280 | 0.002 |
| C8 | -0.948 | -0.294 | -0.662 | -0.960 | -0.285 | -0.659 | 0.425 | 1.574 | 0.778 | 0.006 |
| O9 | -1.524 | -0.940 | -1.474 | -1.534 | -0.946 | -1.488 | -0.732 | -0.878 | -1.238 | 0.015 |
| H10 | 0.190 | 0.852 | -2.886 | 0.200 | 0.886 | -2.872 | 0.238 | 0.448 | 0.290 | 0.011 |
| H11 | -1.442 | 1.706 | -1.220 | -1.472 | 1.710 | -1.231 | -0.446 | 0.120 | -0.181 | 0.008 |
| H12 | 0.592 | 2.470 | 0.497 | 0.578 | 2.460 | 0.497 | 0.199 | 0.226 | 0.054 | -0.003 |
| H13 | -1.006 | 2.030 | 1.135 | -1.007 | 1.987 | 1.128 | -0.174 | 0.067 | 0.056 | -0.002 |
| H14 | 0.477 | 0.424 | 2.263 | 0.491 | 0.434 | 2.268 | -0.031 | -0.148 | 0.283 | 0.000 |
| H15 | 1.470 | 0.232 | 0.825 | 1.471 | 0.251 | 0.819 | -0.431 | -0.017 | 0.058 | -0.001 |
| H16 | -1.311 | -0.901 | 1.313 | -1.328 | -0.865 | 1.326 | -1.077 | 0.035 | 0.627 | 0.014 |
| H17 | 1.004 | -2.769 | 1.870 | 0.987 | -2.767 | 1.869 | -0.236 | 0.127 | -0.184 | 0.002 |
| H18 | -0.599 | -3.501 | 0.217 | -0.594 | -3.493 | 0.203 | -0.016 | 0.026 | -0.028 | 0.000 |
| H19 | 1.458 | -2.377 | -0.422 | 1.444 | -2.371 | -0.458 | -0.074 | 0.045 | -0.118 | 0.003 |

Sum of the work: 0.193 eV. Energy above the relaxed shape: 0.197 eV

CC(=O)O[C@@](O)(C#N)CC=O:

| atom | x (Å) | y (Å) | z (Å) | x0 (Å) | y0 (Å) | z0 (Å) | Fx (eV/Å) | Fy (eV/Å) | Fz (eV/Å) | work (eV) |
| --- | --- | --- | --- | --- | --- | --- | --- | --- | --- | --- |
| C1 | 1.507 | -0.318 | -2.362 | 1.507 | -0.318 | -2.362 | -0.017 | -0.026 | 0.012 | 0.000 |
| C2 | 1.355 | -0.380 | -0.879 | 1.355 | -0.380 | -0.879 | 0.009 | -0.024 | 0.014 | 0.000 |
| O3 | 2.170 | -0.794 | -0.094 | 2.170 | -0.794 | -0.094 | -0.010 | 0.020 | -0.015 | 0.000 |
| O4 | 0.147 | 0.104 | -0.489 | 0.147 | 0.104 | -0.489 | 0.003 | 0.066 | -0.011 | 0.000 |
| C5 | -0.082 | 0.165 | 0.929 | -0.082 | 0.165 | 0.929 | -0.154 | -0.558 | -0.290 | 0.000 |
| O6 | 0.043 | -1.066 | 1.536 | 0.043 | -1.066 | 1.536 | 0.018 | 0.121 | 0.036 | 0.000 |
| C7 | 0.855 | 1.166 | 1.507 | 0.855 | 1.166 | 1.507 | -0.116 | 0.048 | 0.024 | 0.000 |
| N8 | 1.528 | 1.977 | 1.979 | 1.528 | 1.977 | 1.979 | 0.012 | -0.012 | -0.002 | 0.000 |
| C9 | -1.513 | 0.639 | 1.088 | -1.513 | 0.639 | 1.088 | 0.667 | 2.983 | 0.550 | 0.000 |
| C10 | -2.521 | -0.079 | 0.372 | -2.484 | -0.294 | 0.399 | 7.081 | -9.768 | 4.889 | 1.247 |
| O11 | -3.421 | 0.109 | -0.243 | -3.421 | 0.109 | -0.243 | -7.933 | 4.019 | -5.438 | 0.000 |
| H12 | 2.448 | -0.773 | -2.645 | 2.448 | -0.773 | -2.645 | -0.003 | 0.002 | -0.002 | 0.000 |
| H13 | 1.479 | 0.721 | -2.681 | 1.479 | 0.721 | -2.681 | 0.005 | 0.018 | -0.009 | 0.000 |
| H14 | 0.674 | -0.834 | -2.836 | 0.674 | -0.834 | -2.836 | 0.007 | 0.003 | 0.005 | 0.000 |
| H15 | 0.962 | -1.345 | 1.421 | 0.962 | -1.345 | 1.421 | 0.023 | 0.014 | -0.001 | 0.000 |
| H16 | -1.736 | 0.656 | 2.156 | -1.736 | 0.656 | 2.156 | -0.138 | -0.066 | -0.093 | 0.000 |
| H17 | -1.631 | 1.641 | 0.681 | -1.631 | 1.641 | 0.681 | 0.580 | 0.631 | 0.400 | 0.000 |
| H18 | -2.301 | -1.370 | 0.534 | -2.301 | -1.370 | 0.534 | -0.033 | 2.526 | -0.067 | 0.000 |

Sum of the work: 1.247 eV. Energy above the relaxed shape: 1.390 eV

O=[N+]([O-])c1ccc(N2CCCO2)cc1:

| atom | x (Å) | y (Å) | z (Å) | x0 (Å) | y0 (Å) | z0 (Å) | Fx (eV/Å) | Fy (eV/Å) | Fz (eV/Å) | work (eV) |
| --- | --- | --- | --- | --- | --- | --- | --- | --- | --- | --- |
| O1 | -1.547 | 2.869 | 3.965 | -1.617 | 2.809 | 3.893 | 1.064 | -3.040 | -1.940 | 0.124 |
| N2 | -1.794 | 1.567 | 3.570 | -1.887 | 1.650 | 3.609 | -0.730 | 10.595 | 4.694 | 0.565 |
| O3 | -2.637 | 1.097 | 4.236 | -2.681 | 0.953 | 4.225 | -2.305 | -4.391 | 1.028 | 0.361 |
| C4 | -1.337 | 1.193 | 2.403 | -1.212 | 1.057 | 2.457 | 3.602 | -6.375 | -2.980 | 0.578 |
| C5 | -1.464 | -0.357 | 2.172 | -1.509 | -0.247 | 2.093 | -10.396 | 10.943 | 15.464 | 0.225 |
| C6 | -0.907 | -0.714 | 1.254 | -0.865 | -0.810 | 1.005 | 9.247 | -13.305 | -18.361 | 3.119 |
| C7 | -0.034 | -0.043 | 0.362 | 0.074 | -0.064 | 0.284 | 1.124 | -5.143 | -4.434 | 0.288 |
| N8 | 0.694 | -0.751 | -0.667 | 0.788 | -0.641 | -0.764 | -0.519 | -2.001 | -2.365 | -0.020 |
| C9 | 1.237 | -0.066 | -2.032 | 1.148 | 0.194 | -1.915 | -0.741 | 9.116 | 6.996 | 1.627 |
| C10 | 1.434 | -0.904 | -3.153 | 1.401 | -0.837 | -3.025 | -2.574 | -1.212 | -0.037 | 0.000 |
| C11 | 0.949 | -2.140 | -2.502 | 0.906 | -2.139 | -2.389 | -5.527 | -2.046 | 0.457 | 0.144 |
| O12 | -0.130 | -1.861 | -1.401 | 0.045 | -1.728 | -1.336 | 2.525 | 2.154 | -0.276 | 0.355 |
| C13 | 0.295 | 1.176 | 0.495 | 0.350 | 1.256 | 0.661 | 2.119 | 7.912 | 3.484 | 0.664 |
| C14 | -0.228 | 1.675 | 1.778 | -0.291 | 1.817 | 1.753 | -0.558 | 7.428 | -1.439 | 0.563 |
| H15 | -2.228 | -0.694 | 2.812 | -2.236 | -0.805 | 2.662 | -0.403 | -1.352 | 0.445 | 0.043 |
| H16 | -1.022 | -2.016 | 0.769 | -1.084 | -1.822 | 0.703 | 0.313 | 3.867 | 1.721 | 0.309 |
| H17 | 2.207 | 0.762 | -1.579 | 2.034 | 0.773 | -1.671 | -2.487 | -2.928 | -1.608 | 0.273 |
| H18 | 0.408 | 0.757 | -2.169 | 0.330 | 0.872 | -2.174 | 1.439 | -1.481 | -0.205 | -0.141 |
| H19 | 0.721 | -0.658 | -3.914 | 0.831 | -0.584 | -3.915 | 0.401 | 0.458 | -0.805 | 0.039 |
| H20 | 2.433 | -0.956 | -3.384 | 2.452 | -0.900 | -3.294 | 2.045 | -0.357 | -1.167 | -0.043 |
| H21 | 0.051 | -2.693 | -3.106 | 0.308 | -2.757 | -3.052 | 3.441 | -0.020 | 0.881 | 0.467 |
| H22 | 1.735 | -2.431 | -1.856 | 1.734 | -2.719 | -1.979 | 0.726 | -2.085 | -0.056 | 0.303 |
| H23 | 1.066 | 1.919 | -0.025 | 1.070 | 1.843 | 0.111 | -1.924 | -2.318 | 0.867 | 0.143 |
| H24 | -0.112 | 3.019 | 1.996 | -0.089 | 2.832 | 2.060 | 0.117 | -4.419 | -0.364 | 0.403 |

Sum of the work: 10.389 eV. Energy above the relaxed shape: 10.885 eV